**Geometry (computed, isolated molecules, Å, at the energy minimum)**

32
C15H15NO
C -0.021 -1.703 1.634
C 0.385 0.312 -3.824
H 1.011 0.085 -4.675
H -3.542 -0.104 -0.593
C -0.240 -0.710 -3.124
C -1.048 -0.431 -2.023
H -2.582 -1.553 1.247
C -2.755 0.280 0.046
H -0.101 -1.738 -3.427
H -2.587 1.330 1.750
C 3.510 -0.534 2.418
C 0.200 1.632 -3.418
C 2.053 -0.528 2.055
H 4.044 0.271 1.917
H -1.515 -1.236 -1.475
N -3.101 0.519 1.421
C -0.705 -0.503 1.444
H 3.641 -0.399 3.493
C 1.336 -1.716 1.931
H -0.559 -2.639 1.550
H 0.681 2.437 -3.955
H -0.481 1.640 1.416
H 3.978 -1.478 2.143
H 1.901 1.608 1.955
H -0.763 2.943 -2.001
H 1.844 -2.662 2.072
O -1.985 1.270 -0.556
C -2.148 -0.571 1.105
C -0.603 1.925 -2.327
C 1.366 0.671 1.868
C -1.224 0.891 -1.631
C 0.010 0.690 1.569
SMILES: Cc1ccc([C@H]2N[C@H]2Oc2ccccc2)cc1

29
C11H16NP
H -3.229 1.094 2.945
H 3.438 -0.606 0.067
C 2.485 -0.249 -1.821
H -2.016 2.216 3.593
H -0.823 -0.754 -2.408
P -1.074 0.938 1.755
C 3.737 0.227 -2.503
H 3.991 1.238 -2.182
C -1.133 -1.481 0.153
H -1.480 1.855 -0.451
C 0.110 -0.714 -1.859
H -1.814 -2.037 -0.482
H 4.585 -0.415 -2.266
C 0.133 -1.078 -0.514
H -2.988 1.849 0.490
H -1.740 3.070 0.801
H 1.366 -1.327 1.212
C 2.503 -0.629 -0.478
N -1.079 -1.869 1.562
H -1.918 0.501 3.988
C 1.272 -0.304 -2.503
C -1.802 -0.637 1.189
C 1.346 -1.038 0.171
C -1.912 2.028 0.535
H -1.739 -2.617 1.740
H -2.889 -0.687 1.197
H 1.235 -0.027 -3.549
H 3.612 0.242 -3.584
C -2.175 1.211 3.203
SMILES: Cc1ccc([C@H]2N[C@H]2P(C)C)cc1

15
C5H8ClN
C 0.488 -0.911 1.553
H -0.349 0.157 -2.196
H 1.307 -0.222 1.694
H -0.988 1.651 0.436
H 0.024 -2.592 0.170
N 0.819 1.175 -0.698
H 1.163 -1.328 -0.507
H 1.017 2.162 -0.584
C -0.576 -0.498 0.576
C -0.354 1.004 -1.528
H -1.587 -0.809 0.800
C -0.478 0.840 -0.070
Cl -1.068 2.419 -2.284
H 0.187 -1.466 2.428
C 0.397 -1.580 0.211
SMILES: Cl[C@H]1N[C@@H]1C1CC1